Calculated proton affinities (gas phase, 298.15 K, ±0.02 eV)

**COC(=O)c1ccc(C2CC2)s1**

ion formed,atom,proton affinity (eV)
COC(=[OH+])c1ccc(C2CC2)s1,O,9.049

**COC(=O)c1ccc(CO)s1**

ion formed,atom,proton affinity (eV)
COC(=[OH+])c1ccc(CO)s1,O,8.947
COC(=O)c1ccc(C[OH2+])s1,O,8.149

**COC(=O)c1ccc(O)s1**

ion formed,atom,proton affinity (eV)
COC(=[OH+])c1ccc(O)s1,O,8.968
COC(=O)c1ccc([OH2+])s1,O,7.320

**COc1ccc(C#N)s1**

ion formed,atom,proton affinity (eV)
COc1ccc(C#[NH+])s1,N,8.728
C[OH+]c1ccc(C#N)s1,O,7.372

**COc1ccc(C(=O)O)s1**

ion formed,atom,proton affinity (eV)
COc1ccc(C(O)=[OH+])s1,O,8.955
C[OH+]c1ccc(C(=O)O)s1,O,7.629

**COc1ccc(C(C)C)s1**

ion formed,atom,proton affinity (eV)
C[OH+]c1ccc(C(C)C)s1,O,8.025